## Geometry and vibrations (calculated, gas phase, Å, at the energy minimum)

### COC(=O)c1cccc(Br)c1OC, C9H9BrO3

Frequencies (harmonic, cm-1): 40, 65, 114, 128, 136, 162, 164, 182, 190, 239, 281, 293, 343, 351, 425, 492, 548, 588, 602, 720, 747, 777, 813, 832, 856, 936, 993, 1015, 1040, 1101, 1133, 1173, 1180, 1186, 1214, 1218, 1238, 1284, 1289, 1321, 1453, 1476, 1487, 1496, 1498, 1506, 1508, 1515, 1611, 1633, 1786, 3042, 3066, 3128, 3149, 3164, 3181, 3199, 3213, 3222
Zero-point energy: 4.510 eV
Entropy at 298.15 K (vibrations below 60 cm^-1 counted as 60): 478.8 J/(mol K)
Rotational constants (GHz): 1.258, 0.341, 0.279

22
C9H9BrO3
C 0.78 -0.17 0.88
C -1.67 -1.08 1.90
C 2.32 1.56 0.55
C -0.35 -0.25 0.06
H -0.09 -0.21 -3.94
H -0.62 -1.28 3.77
C -1.56 -0.72 0.57
C -0.28 0.19 -1.37
O -1.07 -0.56 -2.15
H -1.47 0.86 -3.61
H 3.34 1.67 0.20
C -0.56 -1.00 2.73
H -1.76 -0.86 -4.02
H -2.41 -0.80 -0.09
O 1.99 0.18 0.38
C -1.09 -0.16 -3.52
O 0.38 1.11 -1.78
H 1.65 2.18 -0.04
Br 2.16 -0.52 3.34
H 2.27 1.84 1.61
H -2.61 -1.42 2.30
C 0.65 -0.56 2.22

### COC(=O)c1cccc(C(C)(C)C)c1NC(C)=O, C14H19NO3

Frequencies (harmonic, cm-1): 34, 61, 72, 76, 88, 99, 114, 130, 150, 169, 188, 214, 251, 261, 270, 289, 302, 342, 353, 358, 375, 388, 404, 427, 462, 520, 533, 570, 580, 596, 630, 637, 716, 736, 756, 778, 831, 837, 869, 900, 942, 949, 959, 966, 983, 1001, 1022, 1034, 1051, 1057, 1062, 1119, 1153, 1182, 1186, 1219, 1228, 1239, 1242, 1258, 1290, 1295, 1318, 1333, 1400, 1402, 1405, 1432, 1464, 1477, 1483, 1483, 1492, 1493, 1495, 1497, 1500, 1508, 1510, 1522, 1535, 1546, 1630, 1639, 1744, 1763, 3029, 3035, 3045, 3049, 3068, 3100, 3106, 3114, 3123, 3127, 3136, 3151, 3162, 3166, 3182, 3194, 3211, 3229, 3556
Zero-point energy: 8.471 eV
Entropy at 298.15 K (vibrations below 60 cm^-1 counted as 60): 578.0 J/(mol K)
Rotational constants (GHz): 0.628, 0.328, 0.245

37
C14H19NO3
C -0.81 -2.63 0.02
C 2.97 1.78 0.89
H 3.66 1.13 0.35
C -2.27 -0.75 0.11
C -0.57 2.60 -0.76
C 1.59 1.18 0.97
H -2.55 3.20 0.92
N 1.22 0.46 -0.14
O 2.59 -1.77 -0.77
H -1.05 3.54 -1.03
C 1.63 -2.34 -0.30
H -2.39 1.29 -2.29
C 0.07 -0.36 -0.13
H 3.22 -4.24 -1.14
O 1.69 -3.61 0.11
C -1.23 0.17 -0.08
C 2.97 -4.24 -0.09
H -3.65 1.12 -1.06
H 2.90 2.73 0.35
H -2.93 -2.78 0.32
C -2.08 -2.12 0.17
C -2.21 2.17 1.06
H -0.05 2.22 -1.64
C -2.76 1.69 -1.34
H -3.07 1.58 1.39
C 0.27 -1.76 -0.12
H 0.16 2.82 0.01
H 2.85 -5.25 0.29
H 3.74 -3.70 0.46
H -0.63 -3.69 0.03
H -3.06 2.72 -1.50
H 1.99 0.07 -0.66
O 0.84 1.37 1.92
H 3.33 1.97 1.89
H -1.45 2.15 1.83
H -3.28 -0.37 0.21
C -1.65 1.64 -0.27